Calculated deprotonation enthalpies of CC(=O)NC1CC(S)CO1 (isolated molecules, 298.15 K, machine-learned potential, ±0.5 kcal/mol)

ion formed: atom, deprotonation enthalpy (kcal/mol)
- CC(=O)NC1CC([S-])CO1: S, 335.5
- CC(=O)[N-]C1CC(S)CO1: N, 350.7
- [CH2-]C(=O)NC1CC(S)CO1: C, 368.8